## Calculated conformers of CC(=O)C[C@@H]1C(=O)OC[C@H]1F (isolated molecules, atoms numbered as in the SMILES, hydrogens last, ±0.4 kJ/mol)

| conformer | shape | relative energy (kJ/mol) |
| --- | --- | --- |
| 1 | C1-C2-C4-C5 -173°; C2-C4-C5-C6 61° | 0.0 |
| 2 | C1-C2-C4-C5 174°; C2-C4-C5-C6 -173° | 8.6 |